A distorted molecule, calculated positions (Å) and forces (eV/Å, ±0.009). Atoms in the order of the SMILES, hydrogens last

## CC(=O)O[C@@H](c1ccccc1)[Si](C)(C)C

Energy above the relaxed shape: 1.769 eV

Positions:
C1 0.818 -3.131 2.309
C2 1.305 -1.946 1.424
O3 2.430 -1.854 1.057
O4 0.358 -1.130 1.247
C5 0.560 0.067 0.407
C6 0.466 -0.295 -1.010
C7 -0.457 -1.161 -1.510
C8 -0.610 -1.527 -2.856
C9 0.273 -0.823 -3.754
C10 1.197 -0.018 -3.266
C11 1.345 0.354 -1.951
Si12 -0.571 1.370 0.949
C13 -0.195 2.929 -0.131
C14 -2.368 0.803 0.637
C15 -0.296 1.788 2.792
H16 0.385 -2.810 3.215
H17 1.753 -3.767 2.494
H18 0.135 -3.689 1.625
H19 1.655 0.314 0.629
H20 -1.144 -1.720 -0.778
H21 -1.384 -2.208 -3.182
H22 0.130 -1.084 -4.814
H23 1.816 0.503 -4.020
H24 2.024 1.009 -1.670
H25 -0.847 3.778 0.182
H26 0.770 3.287 0.077
H27 -0.339 2.818 -1.136
H28 -2.604 -0.071 1.112
H29 -3.139 1.570 0.968
H30 -2.652 0.654 -0.458
H31 0.742 2.108 2.910
H32 -1.035 2.505 3.094
H33 -0.503 0.868 3.346

Forces:
C1 2.209 -1.011 -2.491
C2 1.034 -3.242 2.599
O3 1.600 0.499 -1.021
O4 -3.544 2.768 -0.753
C5 3.199 -1.659 1.102
C6 2.001 1.715 -1.949
C7 -2.820 -2.976 0.818
C8 1.707 2.162 -0.038
C9 -4.125 -4.283 -0.696
C10 2.911 3.349 -1.068
C11 -4.426 -4.247 0.239
Si12 -1.861 2.311 0.147
C13 -1.553 0.000 3.291
C14 -0.528 3.009 -2.149
C15 -0.028 -1.156 -1.348
H16 -0.715 0.286 0.802
H17 -1.506 0.833 -0.135
H18 0.211 0.202 0.996
H19 -1.347 0.168 -0.418
H20 1.084 1.043 -0.945
H21 0.162 0.033 0.002
H22 0.526 0.538 0.480
H23 -0.108 -0.339 0.584
H24 3.104 2.904 1.353
H25 0.141 -0.675 -0.041
H26 1.574 0.315 0.101
H27 -0.240 -0.546 -2.645
H28 -0.502 -2.344 1.361
H29 1.075 -0.676 -0.106
H30 0.786 0.164 1.222
H31 -0.292 0.108 0.346
H32 -0.034 0.628 0.233
H33 0.303 0.117 0.127